Computed enthalpies of isomers (isolated molecules, 298.15 K, machine-learned potential, ±0.009 eV)

C9H14O

isomer: enthalpy above the lowest of these (eV)
C(=C\C1CCC1)/C[C@@H]1CO1: 0.000
C(=C/C1CCC1)/C[C@@H]1CO1: 0.061

C11H22P2

C=C[C@@H](C[C@H](C=C)P(C)C)P(C)C: 0.000
C=C[C@H](C[C@H](C=C)P(C)C)P(C)C: 0.047